Enthalpies of isomers of C13H20N2O2Si (calculated, isolated molecules, 298.15 K, ±1.2 kJ/mol)

isomer: relative enthalpy (kJ/mol)
- CN(/C=C\[Si](C)(C)C)Cc1ccc([N+](=O)[O-])cc1: 21.7
- CN(/C=C/[Si](C)(C)C)Cc1ccc([N+](=O)[O-])cc1: 0.0